Bond lengths and angles (calculated, isolated molecules, atoms numbered as in the SMILES, hydrogens last)

CC(=N)OCS(C)(=O)=O:

bond,length (Å)
C1-C2,1.494
C2=N3,1.267
C2-O4,1.357
O4-C5,1.408
C5-S6,1.796
S6-C7,1.763
S6=O8,1.434
S6=O9,1.431

angle,value (degrees)
C1-C2-N3,129.2
C1-C2-O4,109.7
N3-C2-O4,121.0
C2-O4-C5,117.4
O4-C5-S6,113.5
C5-S6-C7,105.9
C5-S6-O8,104.3
C5-S6-O9,108.4
C7-S6-O8,108.4
C7-S6-O9,108.2
O8-S6-O9,120.7

C=CC/C=N/OC(=O)C[C@H]1CO1:

bond,length (Å)
C1=C2,1.331
C2-C3,1.502
C3-C4,1.495
C4=N5,1.273
N5-O6,1.420
O6-C7,1.366
C7=O8,1.194
C7-C9,1.507
C9-C10,1.499
C10-C11,1.457
C11-O12,1.433
O12-C10,1.428

angle,value (degrees)
C1-C2-C3,124.1
C2-C3-C4,110.9
C3-C4-N5,118.9
C4-N5-O6,108.6
N5-O6-C7,112.6
O6-C7-O8,125.4
O6-C7-C9,108.5
O8-C7-C9,126.1
C7-C9-C10,111.4
C9-C10-C11,120.9
C9-C10-O12,115.0
C11-C10-O12,59.6
C10-C11-O12,59.2
C11-O12-C10,61.2

C=CC/C=N\OC(=O)C[C@H]1CO1:

bond,length (Å)
C1=C2,1.331
C2-C3,1.504
C3-C4,1.499
C4=N5,1.276
N5-O6,1.418
O6-C7,1.370
C7=O8,1.197
C7-C9,1.504
C9-C10,1.500
C10-C11,1.457
C11-O12,1.433
O12-C10,1.428

angle,value (degrees)
C1-C2-C3,123.7
C2-C3-C4,110.5
C3-C4-N5,127.2
C4-N5-O6,109.7
N5-O6-C7,113.5
O6-C7-O8,117.1
O6-C7-C9,118.0
O8-C7-C9,125.0
C7-C9-C10,110.5
C9-C10-C11,121.1
C9-C10-O12,114.8
C11-C10-O12,59.6
C10-C11-O12,59.2
C11-O12-C10,61.2